Distorted molecules, calculated forces (eV/Å, ±0.009) and positions (Å). Atoms in the order of the SMILES, hydrogens last

C=CC[C@@H]1COC(=O)[C@H]1Cl

Energy above the relaxed shape: 0.452 eV

atom,Fx (eV/Å),Fy (eV/Å),Fz (eV/Å),x (Å),y (Å),z (Å)
C1,3.375,0.001,1.998,0.567,-0.324,2.811
C2,-1.995,0.846,-2.100,-0.435,-0.246,2.011
C3,2.781,-3.463,0.392,-0.502,0.646,0.776
C4,0.532,0.020,-1.907,-0.617,-0.237,-0.456
C5,-1.349,1.331,-1.251,0.665,-1.070,-0.771
O6,-0.558,-0.352,0.438,1.526,-0.135,-1.487
C7,1.422,0.541,-0.626,0.781,0.853,-2.045
O8,-0.735,-0.477,0.404,1.310,1.741,-2.665
C9,0.321,0.432,1.947,-0.687,0.635,-1.760
Cl10,-0.420,-0.495,-0.523,-1.411,-0.135,-3.135
H11,-0.037,0.189,-0.381,0.563,-0.968,3.694
H12,-0.854,-0.324,0.178,1.514,0.234,2.634
H13,-0.594,-0.182,0.012,-1.288,-0.860,2.210
H14,0.302,0.596,0.040,0.428,1.184,0.711
H15,-2.693,2.313,0.176,-1.296,1.260,0.831
H16,-0.561,-0.382,0.176,-1.475,-0.877,-0.414
H17,0.119,0.106,0.350,0.436,-1.899,-1.452
H18,0.874,-0.507,0.931,1.134,-1.371,0.118
H19,0.072,-0.192,-0.254,-1.183,1.590,-1.567

C=COC(=O)CCC

Energy above the relaxed shape: 4.911 eV

atom,Fx (eV/Å),Fy (eV/Å),Fz (eV/Å),x (Å),y (Å),z (Å)
C1,1.479,-2.870,-2.450,-2.795,2.474,0.823
C2,-6.707,14.075,6.214,-1.563,1.693,0.862
O3,4.025,-10.595,-5.452,-1.577,0.719,0.213
C4,-8.483,-4.093,-5.229,-0.122,0.044,0.500
O5,8.117,5.761,7.234,0.478,0.609,1.197
C6,-1.249,-0.062,-6.496,-0.082,-1.256,-0.041
C7,2.849,6.383,0.491,1.257,-1.814,-0.263
C8,-0.760,2.722,4.408,2.261,-1.038,-1.195
H9,1.479,0.699,2.166,-3.550,2.140,-0.032
H10,0.254,0.436,0.438,-2.981,3.406,1.299
H11,-0.158,-1.321,-0.730,-0.802,2.185,1.515
H12,-1.041,-0.384,0.665,-0.711,-1.958,0.432
H13,0.724,-1.056,2.871,-0.550,-1.016,-1.184
H14,0.677,-0.606,2.361,1.813,-1.705,0.604
H15,-0.351,-6.286,-1.773,1.256,-2.723,-0.555
H16,-0.278,-1.820,-0.315,2.323,0.091,-0.934
H17,1.135,-0.827,0.713,3.260,-1.370,-1.183
H18,-1.713,-0.153,-5.115,2.002,-1.111,-2.133